Effects of one substituent (calculated, isolated molecules, 298.15 K, ±0.02 eV)

**Bond dissociation enthalpy**

| substituent | molecule | product | bond dissociation enthalpy (eV) |
| --- | --- | --- | --- |
| fluoro | CS(=O)(=O)c1cccc(C(=O)OCF)c1 | CS(=O)(=O)c1cccc([C]=O)c1 + [O]CF | 4.142 |
| bromo | CS(=O)(=O)c1cccc(C(=O)OCBr)c1 | CS(=O)(=O)c1cccc([C]=O)c1 + [O]CBr | 4.226 |
| acetoxy | CC(=O)OCOC(=O)c1cccc(S(C)(=O)=O)c1 | CC(=O)OC[O] + CS(=O)(=O)c1cccc([C]=O)c1 | 4.229 |
| methoxy | COCOC(=O)c1cccc(S(C)(=O)=O)c1 | COC[O] + CS(=O)(=O)c1cccc([C]=O)c1 | 4.246 |
| carbamoyl | CS(=O)(=O)c1cccc(C(=O)OCC(N)=O)c1 | CS(=O)(=O)c1cccc([C]=O)c1 + NC(=O)C[O] | 4.304 |
| nitro | CS(=O)(=O)c1cccc(C(=O)OC[N+](=O)[O-])c1 | CS(=O)(=O)c1cccc([C]=O)c1 + [O]C[N+](=O)[O-] | 4.328 |
| hydroxy | CS(=O)(=O)c1cccc(C(=O)OCO)c1 | CS(=O)(=O)c1cccc([C]=O)c1 + [O]CO | 4.349 |
| acetyl | CC(=O)COC(=O)c1cccc(S(C)(=O)=O)c1 | CC(=O)C[O] + CS(=O)(=O)c1cccc([C]=O)c1 | 4.363 |
| trifluoromethyl | CS(=O)(=O)c1cccc(C(=O)OCC(F)(F)F)c1 | CS(=O)(=O)c1cccc([C]=O)c1 + [O]CC(F)(F)F | 4.364 |
| amino | CS(=O)(=O)c1cccc(C(=O)OCN)c1 | CS(=O)(=O)c1cccc([C]=O)c1 + NC[O] | 4.374 |
| hydroxymethyl | CS(=O)(=O)c1cccc(C(=O)OCCO)c1 | CS(=O)(=O)c1cccc([C]=O)c1 + [O]CCO | 4.383 |
| ethynyl | C#CCOC(=O)c1cccc(S(C)(=O)=O)c1 | C#CC[O] + CS(=O)(=O)c1cccc([C]=O)c1 | 4.388 |
| formyl | CS(=O)(=O)c1cccc(C(=O)OCC=O)c1 | CS(=O)(=O)c1cccc([C]=O)c1 + [O]CC=O | 4.390 |
| tert-butyl | CC(C)(C)COC(=O)c1cccc(S(C)(=O)=O)c1 | CC(C)(C)C[O] + CS(=O)(=O)c1cccc([C]=O)c1 | 4.395 |
| cyclopropyl | CS(=O)(=O)c1cccc(C(=O)OCC2CC2)c1 | CS(=O)(=O)c1cccc([C]=O)c1 + [O]CC1CC1 | 4.396 |
| vinyl | C=CCOC(=O)c1cccc(S(C)(=O)=O)c1 | C=CC[O] + CS(=O)(=O)c1cccc([C]=O)c1 | 4.400 |
| H | COC(=O)c1cccc(S(C)(=O)=O)c1 | C[O] + CS(=O)(=O)c1cccc([C]=O)c1 | 4.404 |
| acetamido | CC(=O)NCOC(=O)c1cccc(S(C)(=O)=O)c1 | CC(=O)NC[O] + CS(=O)(=O)c1cccc([C]=O)c1 | 4.433 |
| carboxy | CS(=O)(=O)c1cccc(C(=O)OCC(=O)O)c1 | CS(=O)(=O)c1cccc([C]=O)c1 + [O]CC(=O)O | 4.434 |
| methoxycarbonyl | COC(=O)COC(=O)c1cccc(S(C)(=O)=O)c1 | COC(=O)C[O] + CS(=O)(=O)c1cccc([C]=O)c1 | 4.457 |

| substituent | molecule | product | bond dissociation enthalpy (eV) |
| --- | --- | --- | --- |
| vinyl | C=CC1CC(=O)N(N(C)C)C1 | C=C[C]1CC(=O)N(N(C)C)C1 + [H] | 3.595 |
| phenyl | CN(C)N1CC(c2ccccc2)CC1=O | CN(C)N1C[C](c2ccccc2)CC1=O + [H] | 3.666 |
| ethynyl | C#CC1CC(=O)N(N(C)C)C1 | C#C[C]1CC(=O)N(N(C)C)C1 + [H] | 3.744 |
| acetyl | CC(=O)C1CC(=O)N(N(C)C)C1 | CC(=O)[C]1CC(=O)N(N(C)C)C1 + [H] | 3.812 |
| cyano | CN(C)N1CC(C#N)CC1=O | CN(C)N1C[C](C#N)CC1=O + [H] | 3.890 |
| carboxy | CN(C)N1CC(C(=O)O)CC1=O | CN(C)N1C[C](C(=O)O)CC1=O + [H] | 3.905 |
| methoxycarbonyl | COC(=O)C1CC(=O)N(N(C)C)C1 | COC(=O)[C]1CC(=O)N(N(C)C)C1 + [H] | 3.914 |
| carbamoyl | CN(C)N1CC(C(N)=O)CC1=O | CN(C)N1C[C](C(N)=O)CC1=O + [H] | 3.947 |
| amino | CN(C)N1CC(N)CC1=O | CN(C)N1C[C](N)CC1=O + [H] | 3.956 |
| methylthio | CSC1CC(=O)N(N(C)C)C1 | CS[C]1CC(=O)N(N(C)C)C1 + [H] | 3.967 |
| nitro | CN(C)N1CC([N+](=O)[O-])CC1=O | CN(C)N1C[C]([N+](=O)[O-])CC1=O + [H] | 4.055 |
| methoxy | COC1CC(=O)N(N(C)C)C1 | CO[C]1CC(=O)N(N(C)C)C1 + [H] | 4.118 |
| hydroxy | CN(C)N1CC(O)CC1=O | CN(C)N1C[C](O)CC1=O + [H] | 4.119 |
| methyl | CC1CC(=O)N(N(C)C)C1 | C[C]1CC(=O)N(N(C)C)C1 + [H] | 4.171 |
| ethyl | CCC1CC(=O)N(N(C)C)C1 | CC[C]1CC(=O)N(N(C)C)C1 + [H] | 4.189 |
| bromo | CN(C)N1CC(Br)CC1=O | CN(C)N1C[C](Br)CC1=O + [H] | 4.204 |
| hydroxymethyl | CN(C)N1CC(CO)CC1=O | CN(C)N1C[C](CO)CC1=O + [H] | 4.233 |
| methylsulfonyl | CN(C)N1CC(S(C)(=O)=O)CC1=O | CN(C)N1C[C](S(C)(=O)=O)CC1=O + [H] | 4.250 |
| trifluoromethyl | CN(C)N1CC(C(F)(F)F)CC1=O | CN(C)N1C[C](C(F)(F)F)CC1=O + [H] | 4.298 |
| fluoro | CN(C)N1CC(F)CC1=O | CN(C)N1C[C](F)CC1=O + [H] | 4.337 |

**Proton affinity**

| substituent | molecule | product | proton affinity (eV) |
| --- | --- | --- | --- |
| nitro | CC(=O)Nc1csc([N+](=O)[O-])n1 | CC(=O)Nc1csc([N+](=O)[O-])[nH+]1 | 8.958 |
| fluoro | CC(=O)Nc1csc(F)n1 | CC(=O)Nc1csc(F)[nH+]1 | 9.167 |
| methylsulfonyl | CC(=O)Nc1csc(S(C)(=O)=O)n1 | CC(=O)Nc1csc(S(C)(=O)=O)[nH+]1 | 9.263 |
| formyl | CC(=O)Nc1csc(C=O)n1 | CC(=O)Nc1csc(C=O)[nH+]1 | 9.292 |
| chloro | CC(=O)Nc1csc(Cl)n1 | CC(=O)Nc1csc(Cl)[nH+]1 | 9.361 |
| carbamoyl | CC(=O)Nc1csc(C(N)=O)n1 | CC(=O)Nc1csc(C(N)=O)[nH+]1 | 9.377 |
| bromo | CC(=O)Nc1csc(Br)n1 | CC(=O)Nc1csc(Br)[nH+]1 | 9.413 |
| acetyl | CC(=O)Nc1csc(C(C)=O)n1 | CC(=O)Nc1csc(C(C)=O)[nH+]1 | 9.450 |
| hydroxy | CC(=O)Nc1csc(O)n1 | CC(=O)Nc1csc(O)[nH+]1 | 9.462 |
| H | CC(=O)Nc1cscn1 | CC(=O)Nc1csc[nH+]1 | 9.566 |
| mercapto | CC(=O)Nc1csc(S)n1 | CC(=O)Nc1csc(S)[nH+]1 | 9.580 |
| ethynyl | C#Cc1nc(NC(C)=O)cs1 | C#Cc1[nH+]c(NC(C)=O)cs1 | 9.591 |
| acetoxy | CC(=O)Nc1csc(OC(C)=O)n1 | CC(=O)Nc1csc(OC(C)=O)[nH+]1 | 9.687 |
| hydroxymethyl | CC(=O)Nc1csc(CO)n1 | CC(=O)Nc1csc(CO)[nH+]1 | 9.729 |
| methylthio | CSc1nc(NC(C)=O)cs1 | CSc1[nH+]c(NC(C)=O)cs1 | 9.765 |
| ethyl | CCc1nc(NC(C)=O)cs1 | CCc1[nH+]c(NC(C)=O)cs1 | 9.812 |
| amino | CC(=O)Nc1csc(N)n1 | CC(=O)Nc1csc(N)[nH+]1 | 9.836 |
| cyclopropyl | CC(=O)Nc1csc(C2CC2)n1 | CC(=O)Nc1csc(C2CC2)[nH+]1 | 9.841 |
| benzyl | CC(=O)Nc1csc(Cc2ccccc2)n1 | CC(=O)Nc1csc(Cc2ccccc2)[nH+]1 | 9.919 |
| tert-butyl | CC(=O)Nc1csc(C(C)(C)C)n1 | CC(=O)Nc1csc(C(C)(C)C)[nH+]1 | 9.929 |